Electron affinities of radicals (computed, isolated molecules, 298.15 K, ±0.6 kcal/mol)

radical	anion	electron affinity (kcal/mol)
[NH]CCSCBr	[NH-]CCSCBr	32.1
O=C(C=C[S])Cc1ccc(C(F)(F)F)cc1	O=C(C=C[S-])Cc1ccc(C(F)(F)F)cc1	70.3
O=C([CH]c1ccc(C(F)(F)F)cc1)C=CS	O=C(C=CS)[CH-]c1ccc(C(F)(F)F)cc1	60.7